Conformers (computed, gas phase, atoms numbered as in the SMILES, hydrogens last, ±0.1 kcal/mol):

COC(=O)[C@@H]1CCN(C(N)=O)C1:

conformer: shape | energy above the lowest (kcal/mol)
- 1: C1-O2-C3-O4 1°; O2-C3-C5-C6 -175°; C7-N8-C9-N10 -8°; N8-C9-N10-H21 -166° | 0.00
- 2: C1-O2-C3-O4 1°; O2-C3-C5-C6 -174°; C7-N8-C9-N10 -11°; N8-C9-N10-H21 -166° | 0.01
- 3: C1-O2-C3-O4 -1°; O2-C3-C5-C6 -86°; C7-N8-C9-N10 174°; N8-C9-N10-H21 32° | 0.41
- 4: C1-O2-C3-O4 0°; O2-C3-C5-C6 177°; C7-N8-C9-N10 174°; N8-C9-N10-H21 167° | 1.03
- 5: C1-O2-C3-O4 1°; O2-C3-C5-C6 175°; C7-N8-C9-N10 -177°; N8-C9-N10-H21 -166° | 1.09

COC(=O)[C@@H]1CCN(C2CC2)C1:

- 1: C1-O2-C3-O4 0°; O2-C3-C5-C6 -169°; C7-N8-C9-C10 85° | 0.00
- 2: C1-O2-C3-O4 -1°; O2-C3-C5-C6 -98°; C7-N8-C9-C10 156° | 0.41
- 3: C1-O2-C3-O4 1°; O2-C3-C5-C6 -180°; C7-N8-C9-C10 -86° | 0.42
- 4: C1-O2-C3-O4 -1°; O2-C3-C5-C6 -56°; C7-N8-C9-C10 -155° | 0.56
- 5: C1-O2-C3-O4 0°; O2-C3-C5-C6 45°; C7-N8-C9-C10 155° | 0.98

COC(=O)[C@@H]1CCN(Cl)C1:

- 1: C1-O2-C3-O4 1°; O2-C3-C5-C6 -172° | 0.00
- 2: C1-O2-C3-O4 -1°; O2-C3-C5-C6 -87° | 0.55
- 3: C1-O2-C3-O4 1°; O2-C3-C5-C6 176° | 0.56
- 4: C1-O2-C3-O4 0°; O2-C3-C5-C6 50° | 0.90
- 5: C1-O2-C3-O4 -1°; O2-C3-C5-C6 46° | 1.14

COC(=O)[C@@H]1CCN(N)C1:

- 1: C1-O2-C3-O4 1°; O2-C3-C5-C6 -168°; C7-N8-N9-H19 -36° | 0.00
- 2: C1-O2-C3-O4 0°; O2-C3-C5-C6 -170°; C7-N8-N9-H19 164° | 0.18
- 3: C1-O2-C3-O4 -1°; O2-C3-C5-C6 -109°; C7-N8-N9-H19 154°; hydrogen bond N9-H···O4 2.19 Å | 0.26
- 4: C1-O2-C3-O4 -1°; O2-C3-C5-C6 -89°; C7-N8-N9-H19 163° | 0.41
- 5: C1-O2-C3-O4 0°; O2-C3-C5-C6 -54°; C7-N8-N9-H19 81° | 0.69